Conformers (computed, gas phase, atoms numbered as in the SMILES, hydrogens last, ±0.1 kcal/mol)

COCC[C@@H](Cl)c1ccc([N+](=O)[O-])cc1

conformer  shape                                                                                         energy above the lowest (kcal/mol)
1          C1-O2-C3-C4 178°; O2-C3-C4-C5 -55°; C3-C4-C5-Cl6 -180°; C4-C5-C7-C8 107°; C9-C10-N11-O12 2°   0.00
2          C1-O2-C3-C4 -177°; O2-C3-C4-C5 59°; C3-C4-C5-Cl6 64°; C4-C5-C7-C8 108°; C9-C10-N11-O12 -180°  0.32
3          C1-O2-C3-C4 -71°; O2-C3-C4-C5 -53°; C3-C4-C5-Cl6 176°; C4-C5-C7-C8 103°; C9-C10-N11-O12 1°    1.49
4          C1-O2-C3-C4 76°; O2-C3-C4-C5 58°; C3-C4-C5-Cl6 66°; C4-C5-C7-C8 109°; C9-C10-N11-O12 1°       2.09
5          C1-O2-C3-C4 178°; O2-C3-C4-C5 175°; C3-C4-C5-Cl6 64°; C4-C5-C7-C8 110°; C9-C10-N11-O12 0°     2.11

COCC[C@@H](Cl)c1cccs1

conformer  shape                                                                      energy above the lowest (kcal/mol)
1          C1-O2-C3-C4 178°; O2-C3-C4-C5 -59°; C3-C4-C5-Cl6 177°; C4-C5-C7-C8 119°    0.00
2          C1-O2-C3-C4 -177°; O2-C3-C4-C5 58°; C3-C4-C5-Cl6 63°; C4-C5-C7-C8 127°     0.23
3          C1-O2-C3-C4 174°; O2-C3-C4-C5 -58°; C3-C4-C5-Cl6 180°; C4-C5-C7-C8 -66°    0.56
4          C1-O2-C3-C4 -75°; O2-C3-C4-C5 -58°; C3-C4-C5-Cl6 175°; C4-C5-C7-C8 117°    1.54
5          C1-O2-C3-C4 -179°; O2-C3-C4-C5 -174°; C3-C4-C5-Cl6 176°; C4-C5-C7-C8 125°  1.79

COc1ccc([C@@H](Cl)CC(C)=O)cc1

conformer  shape                                                                       energy above the lowest (kcal/mol)
1          C1-O2-C3-C4 178°; C5-C6-C7-Cl8 -54°; C6-C7-C9-C10 63°; C7-C9-C10-C11 -115°  0.00
2          C1-O2-C3-C4 -1°; C5-C6-C7-Cl8 127°; C6-C7-C9-C10 64°; C7-C9-C10-C11 -133°   0.07
3          C1-O2-C3-C4 -1°; C5-C6-C7-Cl8 123°; C6-C7-C9-C10 172°; C7-C9-C10-C11 128°   0.36
4          C1-O2-C3-C4 180°; C5-C6-C7-Cl8 121°; C6-C7-C9-C10 172°; C7-C9-C10-C11 126°  0.58